## Bond dissociation enthalpies (computed, gas phase, 298.15 K, machine-learned potential, ±1.9 kJ/mol)

### CSCN=CCC(C)C

bond: radicals formed, bond dissociation enthalpy (kJ/mol)
C-S: C[S] + [CH2]N=CCC(C)C, 261
C-N: [CH2]SC + CC(C)CC=[N], 282
C-S: methyl radical ([CH3]) + CC(C)CC=NC[S], 312
C-C: [CH2]C=NCSC + isopropyl radical (C[CH]C), 322
C-H: CS[CH]N=CCC(C)C + hydrogen atom ([H]), 341
C-H: CSCN=C[CH]C(C)C + hydrogen atom ([H]), 367
C-C: C[CH]CC=NCSC + methyl radical ([CH3]), 374
C-C: [CH]=NCSC + [CH2]C(C)C, 383
C-H: [CH2]SCN=CCC(C)C + hydrogen atom ([H]), 396
C-H: CSCN=CC[C](C)C + hydrogen atom ([H]), 406
C-H: CSCN=[C]CC(C)C + hydrogen atom ([H]), 407
C-H: [CH2]C(C)CC=NCSC + hydrogen atom ([H]), 426

### CSCN=CCCO

C-S: C[S] + [CH2]N=CCCO, 259
C-N: [CH2]SC + [N]=CCCO, 288
C-S: methyl radical ([CH3]) + OCCC=NC[S], 312
C-C: [CH2]C=NCSC + [CH2]O, 327
C-H: CS[CH]N=CCCO + hydrogen atom ([H]), 345
C-H: CSCN=C[CH]CO + hydrogen atom ([H]), 372
C-C: [CH]=NCSC + [CH2]CO, 394
C-H: CSCN=CC[CH]O + hydrogen atom ([H]), 396
C-H: [CH2]SCN=CCCO + hydrogen atom ([H]), 396
C-O: [CH2]CC=NCSC + hydroxyl radical ([OH]), 407
C-H: CSCN=[C]CCO + hydrogen atom ([H]), 409
O-H: CSCN=CCC[O] + hydrogen atom ([H]), 454

### CSCN=CCCl

C-S: C[S] + [CH2]N=CCCl, 258
C-N: [CH2]SC + [N]=CCCl, 292
C-Cl: [CH2]C=NCSC + chlorine atom ([Cl]), 303
C-S: methyl radical ([CH3]) + [S]CN=CCCl, 316
C-H: CS[CH]N=CCCl + hydrogen atom ([H]), 337
C-H: CSCN=C[CH]Cl + hydrogen atom ([H]), 365
C-C: [CH]=NCSC + [CH2]Cl, 373
C-H: [CH2]SCN=CCCl + hydrogen atom ([H]), 400
C-H: CSCN=[C]CCl + hydrogen atom ([H]), 417

### CSCN=CCO

C-S: C[S] + [CH2]N=CCO, 259
C-N: [CH2]SC + [N]=CCO, 295
C-S: methyl radical ([CH3]) + OCC=NC[S], 312
C-H: CSCN=C[CH]O + hydrogen atom ([H]), 329
C-H: CS[CH]N=CCO + hydrogen atom ([H]), 342
C-O: [CH2]C=NCSC + hydroxyl radical ([OH]), 353
C-C: [CH]=NCSC + [CH2]O, 375
C-H: [CH2]SCN=CCO + hydrogen atom ([H]), 396
C-H: CSCN=[C]CO + hydrogen atom ([H]), 416
O-H: CSCN=CC[O] + hydrogen atom ([H]), 453

### CSCN=CC[N+](=O)[O-]

C-N: [CH2]C=NCSC + O=[N+][O-], 197
C-S: C[S] + [CH2]N=CC[N+](=O)[O-], 254
C-N: [CH2]SC + [N]=CC[N+](=O)[O-], 291
C-S: methyl radical ([CH3]) + O=[N+]([O-])CC=NC[S], 313
C-H: CS[CH]N=CC[N+](=O)[O-] + hydrogen atom ([H]), 332
C-H: CSCN=C[CH][N+](=O)[O-] + hydrogen atom ([H]), 367
C-C: [CH]=NCSC + [CH2][N+](=O)[O-], 371
C-H: [CH2]SCN=CC[N+](=O)[O-] + hydrogen atom ([H]), 397
C-H: CSCN=[C]C[N+](=O)[O-] + hydrogen atom ([H]), 416

### ClCC=NCBr

C-Br: [CH2]N=CCCl + bromine atom ([Br]), 238
C-Cl: chlorine atom ([Cl]) + [CH2]C=NCBr, 297
C-N: [N]=CCCl + [CH2]Br, 313
C-H: ClCC=N[CH]Br + hydrogen atom ([H]), 360
C-H: Cl[CH]C=NCBr + hydrogen atom ([H]), 361
C-C: [CH2]Cl + [CH]=NCBr, 371
C-H: ClC[C]=NCBr + hydrogen atom ([H]), 419